# Conformers, computed (gas phase, atoms numbered as in the SMILES, hydrogens last, machine-learned potential, ±0.4 kJ/mol)

## O=S(=O)(Nc1cccc2c1NCC2)[C@@]12CCCO[C@H]1CCC2

conformer,shape,relative energy (kJ/mol)
1,O1-S2-N4-C5 -33°; S2-N4-C5-C6 46°; O1-S2-C14-C15 31°; S2 on C14 axial; C22 on C14 equatorial; C20 on C19 equatorial; hydrogen bond N11-H···O18 2.04 Å,0.00
2,O1-S2-N4-C5 -64°; S2-N4-C5-C6 99°; O1-S2-C14-C15 170°; S2 on C14 axial; C22 on C14 equatorial; C20 on C19 equatorial; hydrogen bond N4-H···O18 2.04 Å; hydrogen bond N11-H···O3 2.11 Å,3.60
3,O1-S2-N4-C5 -37°; S2-N4-C5-C6 -123°; O1-S2-C14-C15 31°; S2 on C14 axial; C22 on C14 equatorial; C20 on C19 equatorial; hydrogen bond N11-H···O1 1.98 Å,4.49
4,O1-S2-N4-C5 154°; S2-N4-C5-C6 119°; O1-S2-C14-C15 21°; S2 on C14 axial; C22 on C14 equatorial; C20 on C19 equatorial; hydrogen bond N11-H···O3 2.07 Å,10.19
5,O1-S2-N4-C5 153°; S2-N4-C5-C6 121°; O1-S2-C14-C15 174°; S2 on C14 axial; C22 on C14 equatorial; C20 on C19 equatorial; hydrogen bond N11-H···O3 2.08 Å,11.11

## O=S(=O)(Nc1cccc2ccccc12)c1ccccc1

conformer,shape,relative energy (kJ/mol)
1,O1-S2-N4-C5 55°; S2-N4-C5-C6 -75°; O1-S2-C15-C16 -33°,0.00
2,O1-S2-N4-C5 170°; S2-N4-C5-C6 -94°; O1-S2-C15-C16 158°,4.68
3,O1-S2-N4-C5 -169°; S2-N4-C5-C6 74°; O1-S2-C15-C16 -24°,8.87